## Computed conformers (isolated molecules, atoms numbered as in the SMILES, hydrogens last, from a machine-learned potential, ±0.4 kJ/mol)

### COCC[C@@H](C(=O)O)c1ccc(F)cc1

conformer: shape | relative energy (kJ/mol)
1: C1-O2-C3-C4 178°; O2-C3-C4-C5 -57°; C3-C4-C5-C6 -178°; C4-C5-C6-O7 30°; C5-C6-O8-H24 -177° | 0.00
2: C1-O2-C3-C4 179°; O2-C3-C4-C5 -57°; C3-C4-C5-C6 -179°; C4-C5-C6-O7 29°; C5-C6-O8-H24 -177° | 0.02
3: C1-O2-C3-C4 180°; O2-C3-C4-C5 59°; C3-C4-C5-C6 64°; C4-C5-C6-O7 29°; C5-C6-O8-H24 -177° | 2.03
4: C1-O2-C3-C4 178°; O2-C3-C4-C5 -56°; C3-C4-C5-C6 78°; C4-C5-C6-O7 46°; C5-C6-O8-H24 -177° | 7.13
5: C1-O2-C3-C4 -178°; O2-C3-C4-C5 -177°; C3-C4-C5-C6 179°; C4-C5-C6-O7 35°; C5-C6-O8-H24 -177° | 8.44

### FC(F)[C@@]12CCCC[C@H]1c1ncsc1CCC2

1: F1-C2-C4-C5 61°; C2 on C4 axial; C17 on C4 equatorial; C10 on C9 equatorial | 0.00
2: F1-C2-C4-C5 176°; C2 on C4 axial; C17 on C4 equatorial; C10 on C9 equatorial | 3.41
3: F1-C2-C4-C5 62°; C2 on C4 axial; C17 on C4 equatorial; C10 on C9 equatorial | 8.50
4: F1-C2-C4-C5 -64°; C2 on C4 axial; C17 on C4 equatorial; C10 on C9 equatorial | 11.23
5: F1-C2-C4-C5 50°; C2 on C4 axial; C17 on C4 equatorial; C10 on C9 equatorial | 16.98

### FC(F)(F)CC[C@@H]1COCN1

1: F1-C2-C5-C6 -178°; C2-C5-C6-C7 -177°; C5-C6-C7-C8 -178° | 0.00
2: F1-C2-C5-C6 60°; C2-C5-C6-C7 -180°; C5-C6-C7-C8 -179° | 2.09
3: F1-C2-C5-C6 60°; C2-C5-C6-C7 -178°; C5-C6-C7-C8 -62° | 5.16
4: F1-C2-C5-C6 60°; C2-C5-C6-C7 178°; C5-C6-C7-C8 -65° | 5.34
5: F1-C2-C5-C6 -62°; C2-C5-C6-C7 82°; C5-C6-C7-C8 180° | 6.60